Computed conformers (gas phase, atoms numbered as in the SMILES, hydrogens last, ±0.1 kcal/mol):

CC(=O)NN[C@@H](F)C(=O)O

conformer: shape | energy above the lowest (kcal/mol)
1: C1-C2-N4-N5 178°; C2-N4-N5-C6 70°; N4-N5-C6-F7 110°; N5-C6-C8-O9 -118°; C6-C8-O10-H17 0°; hydrogen bond O10-H···O3 1.75 Å | 0.00
2: C1-C2-N4-N5 171°; C2-N4-N5-C6 118°; N4-N5-C6-F7 -56°; N5-C6-C8-O9 -8°; C6-C8-O10-H17 179°; hydrogen bond N5-H···O3 2.12 Å | 0.65
3: C1-C2-N4-N5 177°; C2-N4-N5-C6 73°; N4-N5-C6-F7 90°; N5-C6-C8-O9 14°; C6-C8-O10-H17 -179° | 0.95
4: C1-C2-N4-N5 169°; C2-N4-N5-C6 110°; N4-N5-C6-F7 -67°; N5-C6-C8-O9 51°; C6-C8-O10-H17 4° | 1.15

O=C(N[C@@]1(B(O)O)CC[C@@H]2CCC[C@@H]21)[C@H]1CCC[C@H]2CC[C@@H]21

1: O1-C2-N3-C4 -7°; C2-N3-C4-B5 64°; N3-C4-B5-O6 -51°; C4-B5-O6-H24 2°; C4-B5-O7-H25 178°; C2 on C15 equatorial; C20 on C19 equatorial; C21 on C22 equatorial; hydrogen bond O6-H···O1 1.74 Å | 0.00
2: O1-C2-N3-C4 -8°; C2-N3-C4-B5 69°; N3-C4-B5-O6 130°; C4-B5-O6-H24 -1°; C4-B5-O7-H25 -1°; C2 on C15 equatorial; C20 on C19 equatorial; C21 on C22 equatorial; hydrogen bond O7-H···O1 1.76 Å | 5.25
3: O1-C2-N3-C4 -6°; C2-N3-C4-B5 65°; N3-C4-B5-O6 133°; C4-B5-O6-H24 178°; C4-B5-O7-H25 -2°; hydrogen bond O7-H···O1 1.73 Å | 6.56
4: O1-C2-N3-C4 163°; C2-N3-C4-B5 74°; N3-C4-B5-O6 29°; C4-B5-O6-H24 -8°; C4-B5-O7-H25 5°; C2 on C15 equatorial; C20 on C19 equatorial; C21 on C22 equatorial | 9.68
5: O1-C2-N3-C4 5°; C2-N3-C4-B5 176°; N3-C4-B5-O6 163°; C4-B5-O6-H24 179°; C4-B5-O7-H25 180°; hydrogen bond N3-H···O7 2.15 Å | 14.58